Enthalpies of isomers (computed, isolated molecules, 298.15 K, machine-learned potential, ±0.01 eV)

C7H5NO2

isomer: relative enthalpy (eV)
C#CCOC(=O)/C=C/C#N: 0.000
C#CCOC(=O)/C=C\C#N: 0.108

C9H17NO2

COC(=O)[C@@H]1CCCC[C@H]1CN: 0.000
COC(=O)[C@@H]1CCCC[C@@H]1CN: 0.065

C16H23N3O

O=C(Nc1cccnc1)[C@@]12CCC[C@H]1CCCCNC2: 0.000
O=C(Nc1cccnc1)[C@@]12CCC[C@@H]1CCCCNC2: 0.154

C5H8O3

COC(=O)CC(C)=O: 0.000
C=COC(=O)CCO: 0.621
C=CC(=O)OCCO: 0.672
CC(=O)O[C@@H]1O[C@H]1C: 0.839
CC(=O)COCC=O: 1.174

C12H19NOSi

C[Si](C)(C)[C@@H](O)/C=C/c1ccc(N)cc1: 0.000
C[Si](C)(C)[C@@H](O)/C=C\c1ccc(N)cc1: 0.129

C8H10N2O2

CO[C@@H](O)/C=C/c1cncnc1: 0.000
CO[C@@H](O)/C=C\c1cncnc1: 0.068